# Computed reaction thermochemistry (gas phase, 298.15 K, ±3 kJ/mol)

| reaction | type | heat of reaction (kJ/mol) | ΔG (kJ/mol) | log10 K |
| --- | --- | --- | --- | --- |
| N#CC1CC(Br)OC1=O + N (ammonia) → N#CC1CC(N)OC1=O + Br (hydrogen bromide) | exchange of bromine for amino | -17.5 | -14.9 | 2.6 |
| CC(C)C1C(O)CC(N(C)C)N1C#N → CC(C)C1C=CC(N(C)C)N1C#N + O (water) | loss of water | 41.8 | -9.4 | 1.7 |
| CSCC=CC(C)(C)C + O (water) → CSCCC(O)C(C)(C)C | addition of water to the C=C bond | -39.7 | 10.8 | -1.9 |
| OCc1ncccc1Cl + C (methane) → CO (methanol) + Cc1ncccc1Cl | exchange of groups with methane | 26.4 | 16.6 | -2.9 |